## Isomers of C12H19N3O4 (computed, isolated molecules, 298.15 K, ±1.2 kJ/mol)

isomer                                               enthalpy above the lowest of these (kJ/mol)
N#CN1CO[C@@H](/C=N/O)[C@@H]2C[C@H](CCO)CCO[C@H]21    0.0
N#CN1CO[C@@H](/C=N/O)[C@@H]2C[C@@H](CCO)CCO[C@H]21   5.5
N#CN1CO[C@@H](/C=N/O)[C@H]2C[C@@H](CCO)CCO[C@H]21    6.0
N#CN1CO[C@@H](/C=N/O)[C@@H]2C[C@@H](CCO)CCO[C@@H]21  6.8